Computed conformers (gas phase, atoms numbered as in the SMILES, hydrogens last, ±0.1 kcal/mol):

**O=C(O)c1ccc2cc(Br)oc2c1**

conformer,shape,relative energy (kcal/mol)
1,O1-C2-O3-H14 0°; O1-C2-C4-C5 0°,0.00
2,O1-C2-O3-H14 0°; O1-C2-C4-C5 180°,0.09
3,O1-C2-O3-H14 172°; O1-C2-C4-C5 160°,6.30
4,O1-C2-O3-H14 -171°; O1-C2-C4-C5 21°,6.50

**O=C(O)c1ccc2cc(CO)oc2c1**

conformer,shape,relative energy (kcal/mol)
1,O1-C2-O3-H15 0°; O1-C2-C4-C5 0°; C8-C9-C10-O11 -114°; C9-C10-O11-H21 -59°,0.00
2,O1-C2-O3-H15 0°; O1-C2-C4-C5 -180°; C8-C9-C10-O11 -113°; C9-C10-O11-H21 -60°,0.02
3,O1-C2-O3-H15 0°; O1-C2-C4-C5 -180°; C8-C9-C10-O11 112°; C9-C10-O11-H21 -55°,0.65
4,O1-C2-O3-H15 0°; O1-C2-C4-C5 0°; C8-C9-C10-O11 -1°; C9-C10-O11-H21 180°,0.92
5,O1-C2-O3-H15 0°; O1-C2-C4-C5 179°; C8-C9-C10-O11 -1°; C9-C10-O11-H21 180°,0.94

**O=C(O)c1ccc2cc(O)oc2c1**

conformer,shape,relative energy (kcal/mol)
1,O1-C2-O3-H14 0°; O1-C2-C4-C5 -180°; C8-C9-O10-H18 -180°,0.00
2,O1-C2-O3-H14 0°; O1-C2-C4-C5 1°; C8-C9-O10-H18 180°,0.06
3,O1-C2-O3-H14 0°; O1-C2-C4-C5 0°; C8-C9-O10-H18 -1°,1.04
4,O1-C2-O3-H14 0°; O1-C2-C4-C5 -179°; C8-C9-O10-H18 0°,1.10
5,O1-C2-O3-H14 173°; O1-C2-C4-C5 162°; C8-C9-O10-H18 179°,5.97

**O=C(O)c1ccc2cc(S)oc2c1**

conformer,shape,relative energy (kcal/mol)
1,O1-C2-O3-H14 0°; O1-C2-C4-C5 -1°; C8-C9-S10-H18 -132°,0.00
2,O1-C2-O3-H14 0°; O1-C2-C4-C5 -179°; C8-C9-S10-H18 -134°,0.07
3,O1-C2-O3-H14 0°; O1-C2-C4-C5 0°; C8-C9-S10-H18 -1°,0.77
4,O1-C2-O3-H14 0°; O1-C2-C4-C5 -180°; C8-C9-S10-H18 0°,0.84

**O=Cc1cc2ccc(C3CC3)cc2o1**

conformer,shape,relative energy (kcal/mol)
1,O1-C2-C3-C4 0°; C7-C8-C9-C10 -35°,0.00
2,O1-C2-C3-C4 0°; C7-C8-C9-C10 -145°,0.07
3,O1-C2-C3-C4 1°; C7-C8-C9-C10 -127°,1.01

**O=Cc1ccc2cc(C(=O)O)oc2c1**

conformer,shape,relative energy (kcal/mol)
1,O1-C2-C3-C4 0°; C7-C8-C9-O10 0°; C8-C9-O11-H19 180°,0.00
2,O1-C2-C3-C4 0°; C7-C8-C9-O10 180°; C8-C9-O11-H19 -180°,0.04
3,O1-C2-C3-C4 -180°; C7-C8-C9-O10 0°; C8-C9-O11-H19 0°,1.84
4,O1-C2-C3-C4 0°; C7-C8-C9-O10 0°; C8-C9-O11-H19 0°,1.95
5,O1-C2-C3-C4 -1°; C7-C8-C9-O10 -180°; C8-C9-O11-H19 0°,6.01